## Computed electron affinities of radicals (isolated molecules, 298.15 K, ±0.4 kcal/mol)

radical: anion | electron affinity (kcal/mol)
- [C]#CCN=[N+]=[N-]: [C-]#CCN=[N+]=[N-] | 78.3
- [CH2]C(=O)CN=[N+]=[N-]: [CH2-]C(=O)CN=[N+]=[N-] | 53.5
- CC(=O)[CH]N=[N+]=[N-]: CC(=O)[CH-]N=[N+]=[N-] | 41.8
- [CH2]C(=O)OCN=[N+]=[N-]: [CH2-]C(=O)OCN=[N+]=[N-] | 49.9